Calculated conformers (isolated molecules, atoms numbered as in the SMILES, hydrogens last, ±0.4 kJ/mol):

CSc1nc(C(=O)Oc2cccnc2Cl)c2cncnc2n1

conformer: shape, relative energy (kJ/mol)
1: C1-S2-C3-N4 180°; N4-C5-C6-O7 142°; C5-C6-O8-C9 -177°; C6-O8-C9-C10 -107°, 0.00
2: C1-S2-C3-N4 180°; N4-C5-C6-O7 -163°; C5-C6-O8-C9 -174°; C6-O8-C9-C10 -108°, 2.68
3: C1-S2-C3-N4 -179°; N4-C5-C6-O7 -138°; C5-C6-O8-C9 20°; C6-O8-C9-C10 -122°, 7.45
4: C1-S2-C3-N4 1°; N4-C5-C6-O7 147°; C5-C6-O8-C9 -174°; C6-O8-C9-C10 -106°, 7.89

CSc1nc(C(F)(F)F)c(/C(C)=N/c2nnsn2)n1C(=O)O

1: C1-S2-C3-N4 4°; N4-C5-C6-F7 -71°; C5-C10-C11-C12 -72°; C11-N13-C14-N15 -66°; C10-N19-C20-O21 167°, 0.00
2: C1-S2-C3-N4 3°; N4-C5-C6-F7 179°; C5-C10-C11-C12 -84°; C11-N13-C14-N15 -130°; C10-N19-C20-O21 -13°, 3.06
3: C1-S2-C3-N4 0°; N4-C5-C6-F7 169°; C5-C10-C11-C12 100°; C11-N13-C14-N15 -54°; C10-N19-C20-O21 -177°, 3.85
4: C1-S2-C3-N4 7°; N4-C5-C6-F7 -102°; C5-C10-C11-C12 -44°; C11-N13-C14-N15 45°; C10-N19-C20-O21 -29°, 5.04